**Enthalpies of homolysis (computed, gas phase, 298.15 K, ±0.02 eV)**

CC(=O)OC1CC(C(=O)O)C(=O)O1:

bond: radicals formed | enthalpy of homolysis (eV)
C-C: [CH3] + O=[C]OC1CC(C(=O)O)C(=O)O1 | 4.180
C-O: C[C]=O + [O]C1CC(C(=O)O)C(=O)O1 | 4.262
C-O: CC([O])=O + O=C(O)C1C[CH]OC1=O | 3.985
C-C: CC(=O)OC1C[CH]C(=O)O1 + O=[C]O | 3.729
C-O: CC(=O)OC1CC([C]=O)C(=O)O1 + [OH] | 4.826
C-H: [CH2]C(=O)OC1CC(C(=O)O)C(=O)O1 + [H] | 4.279
C-H: CC(=O)O[C]1CC(C(=O)O)C(=O)O1 + [H] | 4.398
C-H: CC(=O)OC1[CH]C(C(=O)O)C(=O)O1 + [H] | 4.381
C-H: CC(=O)OC1C[C](C(=O)O)C(=O)O1 + [H] | 3.922
O-H: CC(=O)OC1CC(C([O])=O)C(=O)O1 + [H] | 4.869

CC(=O)OC1CC(C(C)(C)C)C(=O)O1:

C-C: [CH3] + CC(C)(C)C1CC(O[C]=O)OC1=O | 4.090
C-O: C[C]=O + CC(C)(C)C1CC([O])OC1=O | 4.256
C-O: CC([O])=O + CC(C)(C)C1C[CH]OC1=O | 3.970
C-C: CC(=O)OC1C[CH]C(=O)O1 + C[C](C)C | 3.572
C-C: C[C](C)C1CC(OC(C)=O)OC1=O + [CH3] | 3.767
C-H: [CH2]C(=O)OC1CC(C(C)(C)C)C(=O)O1 + [H] | 4.278
C-H: CC(=O)O[C]1CC(C(C)(C)C)C(=O)O1 + [H] | 4.356
C-H: CC(=O)OC1[CH]C(C(C)(C)C)C(=O)O1 + [H] | 4.325
C-H: CC(=O)OC1C[C](C(C)(C)C)C(=O)O1 + [H] | 3.988
C-H: [CH2]C(C)(C)C1CC(OC(C)=O)OC1=O + [H] | 4.420

CC(=O)OC1CC(C(C)C)OC1=O:

C-C: [CH3] + CC(C)C1CC(O[C]=O)C(=O)O1 | 4.158
C-O: C[C]=O + CC(C)C1CC([O])C(=O)O1 | 4.352
C-O: CC([O])=O + CC(C)C1C[CH]C(=O)O1 | 3.526
C-C: CC(=O)OC1C[CH]OC1=O + C[CH]C | 3.861
C-C: C[CH]C1CC(OC(C)=O)C(=O)O1 + [CH3] | 3.882
C-H: [CH2]C(=O)OC1CC(C(C)C)OC1=O + [H] | 4.270
C-H: CC(=O)O[C]1CC(C(C)C)OC1=O + [H] | 4.039
C-H: CC(=O)OC1[CH]C(C(C)C)OC1=O + [H] | 4.317
C-H: CC(=O)OC1C[C](C(C)C)OC1=O + [H] | 4.196
C-H: C[C](C)C1CC(OC(C)=O)C(=O)O1 + [H] | 4.243
C-H: [CH2]C(C)C1CC(OC(C)=O)C(=O)O1 + [H] | 4.431

CC(=O)OC1CC(C(F)(F)F)C(=O)O1:

C-C: [CH3] + O=[C]OC1CC(C(F)(F)F)C(=O)O1 | 4.106
C-O: C[C]=O + [O]C1CC(C(F)(F)F)C(=O)O1 | 4.255
C-O: CC([O])=O + O=C1O[CH]CC1C(F)(F)F | 3.948
C-C: CC(=O)OC1C[CH]C(=O)O1 + F[C](F)F | 3.951
C-F: CC(=O)OC1CC([C](F)F)C(=O)O1 + [F] | 5.477
C-H: [CH2]C(=O)OC1CC(C(F)(F)F)C(=O)O1 + [H] | 4.270
C-H: CC(=O)O[C]1CC(C(F)(F)F)C(=O)O1 + [H] | 4.362
C-H: CC(=O)OC1[CH]C(C(F)(F)F)C(=O)O1 + [H] | 4.338
C-H: CC(=O)OC1C[C](C(F)(F)F)C(=O)O1 + [H] | 4.222

CC(=O)OC1CC(C(N)=O)C(=O)O1:

C-C: [CH3] + NC(=O)C1CC(O[C]=O)OC1=O | 4.152
C-O: C[C]=O + NC(=O)C1CC([O])OC1=O | 4.255
C-O: CC([O])=O + NC(=O)C1C[CH]OC1=O | 3.979
C-C: CC(=O)OC1C[CH]C(=O)O1 + N[C]=O | 3.668
C-N: CC(=O)OC1CC([C]=O)C(=O)O1 + [NH2] | 4.537
C-H: [CH2]C(=O)OC1CC(C(N)=O)C(=O)O1 + [H] | 4.279
C-H: CC(=O)O[C]1CC(C(N)=O)C(=O)O1 + [H] | 4.390
C-H: CC(=O)OC1[CH]C(C(N)=O)C(=O)O1 + [H] | 4.374
C-H: CC(=O)OC1C[C](C(N)=O)C(=O)O1 + [H] | 3.917
N-H: CC(=O)OC1CC(C([NH])=O)C(=O)O1 + [H] | 5.018

CC(=O)OC1CC(C(N)=O)OC1=O:

C-C: [CH3] + NC(=O)C1CC(O[C]=O)C(=O)O1 | 4.194
C-O: C[C]=O + NC(=O)C1CC([O])C(=O)O1 | 4.357
C-O: CC([O])=O + NC(=O)C1C[CH]C(=O)O1 | 3.489
C-C: CC(=O)OC1C[CH]OC1=O + N[C]=O | 3.765
C-N: CC(=O)OC1CC([C]=O)OC1=O + [NH2] | 4.490
C-H: [CH2]C(=O)OC1CC(C(N)=O)OC1=O + [H] | 4.283
C-H: CC(=O)O[C]1CC(C(N)=O)OC1=O + [H] | 4.015
C-H: CC(=O)OC1[CH]C(C(N)=O)OC1=O + [H] | 4.275
C-H: CC(=O)OC1C[C](C(N)=O)OC1=O + [H] | 3.929
N-H: CC(=O)OC1CC(C([NH])=O)OC1=O + [H] | 4.985

CC(=O)OC1CC(C)C(=O)O1:

C-C: [CH3] + CC1CC(O[C]=O)OC1=O | 4.092
C-O: C[C]=O + CC1CC([O])OC1=O | 4.252
C-O: CC([O])=O + CC1C[CH]OC1=O | 3.967
C-C: CC(=O)OC1C[CH]C(=O)O1 + [CH3] | 3.731
C-H: [CH2]C(=O)OC1CC(C)C(=O)O1 + [H] | 4.278
C-H: CC(=O)O[C]1CC(C)C(=O)O1 + [H] | 4.360
C-H: CC(=O)OC1[CH]C(C)C(=O)O1 + [H] | 4.389
C-H: C[C]1CC(OC(C)=O)OC1=O + [H] | 3.953
C-H: [CH2]C1CC(OC(C)=O)OC1=O + [H] | 4.443

CC(=O)OC1CC(C2CC2)C(=O)O1:

C-C: [CH3] + O=[C]OC1CC(C2CC2)C(=O)O1 | 4.126
C-O: C[C]=O + [O]C1CC(C2CC2)C(=O)O1 | 4.242
C-O: CC([O])=O + O=C1O[CH]CC1C1CC1 | 3.970
C-C: CC(=O)OC1C[CH]C(=O)O1 + [CH]1CC1 | 4.084
C-H: [CH2]C(=O)OC1CC(C2CC2)C(=O)O1 + [H] | 4.304
C-H: CC(=O)O[C]1CC(C2CC2)C(=O)O1 + [H] | 4.360
C-H: CC(=O)OC1[CH]C(C2CC2)C(=O)O1 + [H] | 4.376
C-H: CC(=O)OC1C[C](C2CC2)C(=O)O1 + [H] | 3.826
C-H: CC(=O)OC1CC([C]2CC2)C(=O)O1 + [H] | 4.588
C-H: CC(=O)OC1CC(C2[CH]C2)C(=O)O1 + [H] | 4.732